**Isomers (calculated, isolated molecules, 298.15 K)**

C7H15NO2 (±0.8 kJ/mol)

isomer                       enthalpy above the lowest of these (kJ/mol)
CC(C)(C)[C@@]1(O)C[C@H]1NO   17.6
CC(C)(C)[C@@]1(O)C[C@@H]1NO  0.0

C6H12OSi (±0.8 kJ/mol)

isomer                 enthalpy above the lowest of these (kJ/mol)
CC(=O)C/C=C(/C)[SiH3]  2.1
CC(=O)C/C=C(\C)[SiH3]  0.0

C6H9ClO3 (±0.8 kJ/mol)

isomer                        enthalpy above the lowest of these (kJ/mol)
CC(=O)O[C@@H]1CO[C@H](Cl)C1   0.7
CC(=O)O[C@@H]1CO[C@@H](Cl)C1  0.0

C9H14O2S2 (±2 kJ/mol)

isomer                                  enthalpy above the lowest of these (kJ/mol)
C=C[C@@H](S/C=C/C1CC1)S(C)(=O)=O        283.9
C=C[C@@H](S/C=C\CC(C)=O)[S@@](C)=O      241.0
C#C[C@@H]1[C@@H](SC)CC[C@H]1S(C)(=O)=O  234.6
C1CCS[C@@H]2O[C@H]3OCS[C@]32CC1         155.3
COC(CSC)(OC)c1cccs1                     152.5
CC(C)(C)c1ccc(S(C)(=O)=O)s1             75.5
CC(C)(CC(=O)O)[C@@H]1C[C@H]2S[C@H]2S1   17.3
COC(=O)[C@@H]1CCC[C@H]2SCS[C@H]21       0.0

C12H22N2O3S (±1.2 kJ/mol)

isomer                                  enthalpy above the lowest of these (kJ/mol)
CS[C@@H]1CON(C[C@]2(/C=N\O)CCCCCO2)C1   9.6
CS[C@@H]1CON(C[C@@]2(/C=N\O)CCCCCO2)C1  9.0
CS[C@@H]1CON(C[C@]2(/C=N/O)CCCCCO2)C1   0.9
CS[C@@H]1CON(C[C@@]2(/C=N/O)CCCCCO2)C1  0.0

C9H16O4 (±2 kJ/mol)

isomer                              enthalpy above the lowest of these (kJ/mol)
CC(C)(C)[C@@H]1CO[C@@H](C(=O)OO)C1  314.0
COC(COC(C)=O)(OC)C1CC1              214.4
COC(=O)[C@@H]1CCOCC[C@H]1OC         163.3
CCC[C@@H](CC(=O)OC)C(=O)OC          36.1
CC(=O)OCCCCCOC(C)=O                 13.4
CC(=O)OC[C@@H](OC(C)=O)C(C)C        0.0